# Conformers (computed, isolated molecules, atoms numbered as in the SMILES, hydrogens last, ±0.4 kJ/mol)

## Cc1c(Cl)c(CN)c(F)c(/C=N\C2CCCC2)c1P(C)C

conformer: shape, relative energy (kJ/mol)
1: C3-C5-C6-N7 78°; C5-C6-N7-H27 -59°; C8-C10-C11-N12 -71°; C11-N12-C13-C14 123°; C10-C18-P19-C20 -112°, 0.0
2: C3-C5-C6-N7 -81°; C5-C6-N7-H27 69°; C8-C10-C11-N12 -75°; C11-N12-C13-C14 123°; C10-C18-P19-C20 5°, 2.3
3: C3-C5-C6-N7 109°; C5-C6-N7-H27 73°; C8-C10-C11-N12 81°; C11-N12-C13-C14 144°; C10-C18-P19-C20 -35°, 3.1
4: C3-C5-C6-N7 81°; C5-C6-N7-H27 -70°; C8-C10-C11-N12 69°; C11-N12-C13-C14 123°; C10-C18-P19-C20 111°, 4.5
5: C3-C5-C6-N7 90°; C5-C6-N7-H27 68°; C8-C10-C11-N12 -70°; C11-N12-C13-C14 126°; C10-C18-P19-C20 142°, 6.3

## Cc1c(Cl)c(N(C)C)cc(Cl)c1SC1CCC1

1: C3-C5-N6-C7 159°; C10-C12-S13-C14 78°; C12-S13-C14-C15 175°, 0.0
2: C3-C5-N6-C7 70°; C10-C12-S13-C14 -80°; C12-S13-C14-C15 -77°, 0.0
3: C3-C5-N6-C7 -160°; C10-C12-S13-C14 -104°; C12-S13-C14-C15 177°, 0.8
4: C3-C5-N6-C7 -71°; C10-C12-S13-C14 -105°; C12-S13-C14-C15 172°, 1.1
5: C3-C5-N6-C7 71°; C10-C12-S13-C14 103°; C12-S13-C14-C15 -73°, 1.1

## Cc1c(Cl)cc(C(N)=O)c2scnc12

1: C5-C6-C7-N8 10°; C6-C7-N8-H19 20°, 0.0
2: C5-C6-C7-N8 -155°; C6-C7-N8-H19 24°, 10.0